Reaction thermochemistry (computed, isolated molecules, 298.15 K, ±0.6 kcal/mol)

reaction	heat of reaction (kcal/mol)	Gibbs energy of reaction (kcal/mol)
CC(=O)NC=CC=[N+]=[N-] + Cl (hydrogen chloride) -> CC(=O)NC(Cl)CC=[N+]=[N-]	-8.9	2.0
CC(=O)NC=CC=[N+]=[N-] + O (water) -> CC(=O)O (acetic acid) + [N-]=[N+]=CC=CN	3.4	2.4
CC(=O)NC=CC=[N+]=[N-] + Cl (hydrogen chloride) -> CC(=O)NCC(Cl)C=[N+]=[N-]	-9.7	1.4
CC(=O)NC=CC=[N+]=[N-] + ClCl (chlorine) -> [N-]=[N+]=CC=CNC(=O)CCl + Cl (hydrogen chloride)	-27.1	-26.1
CCC(=NC)B(O)O + [H][H] (hydrogen) -> CCC(NC)B(O)O	-19.0	-9.5
CCC(=NC)B(O)O + C (methane) -> CCC (propane) + CN=CB(O)O	4.7	3.7
CCC(=NC)B(O)O + ClCl (chlorine) -> CCC(=NCCl)B(O)O + Cl (hydrogen chloride)	-28.5	-27.2
CCC(=NC)B(O)O + ClCl (chlorine) -> CN=C(B(O)O)C(C)Cl + Cl (hydrogen chloride)	-28.2	-27.1
O=[N+]([O-])C(Cl)CCl + ClCl (chlorine) -> O=[N+]([O-])C(Cl)C(Cl)Cl + Cl (hydrogen chloride)	-23.1	-22.4
O=[N+]([O-])C(Cl)CCl + C (methane) -> CC(Cl)[N+](=O)[O-] + CCl (chloromethane)	0.8	-0.6
O=[N+]([O-])C(Cl)CCl + O (water) -> O=[N+]([O-])C(O)CCl + Cl (hydrogen chloride)	-4.1	-3.4
O=[N+]([O-])C(Cl)CCl + C (methane) -> CCCl (chloroethane) + O=[N+]([O-])CCl	4.7	2.2
O=C(O)C1CCSC1 + ClCl (chlorine) -> O=C(O)C1(Cl)CCSC1 + Cl (hydrogen chloride)	-27.1	-26.4
O=C(O)C1CCSC1 + C (methane) -> CC1CCSC1 + O=CO (formic acid)	8.4	6.3
O=C(O)C1CCSC1 -> C1CCSC1 + O=C=O (carbon dioxide)	-6.2	-16.6
O=C(O)C1CCSC1 + ClCl (chlorine) -> O=C(O)C1CSC(Cl)C1 + Cl (hydrogen chloride)	-29.4	-29.1
CC1CCCSC1 + ClCl (chlorine) -> CC1(Cl)CCCSC1 + Cl (hydrogen chloride)	-32.9	-31.9
CC1CCCSC1 + ClCl (chlorine) -> CC1CCCSC1Cl + Cl (hydrogen chloride)	-29.8	-29.1
CC1CCCSC1 + OO (hydrogen peroxide) -> CC1CCCS(=O)C1 + O (water)	-52.7	-51.3
CN(C)CCC[N+](=O)[O-] + ClCl (chlorine) -> CN(C)C(Cl)CC[N+](=O)[O-] + Cl (hydrogen chloride)	-35.4	-34.9
CN(C)CCC[N+](=O)[O-] + ClCl (chlorine) -> CN(C)CCC(Cl)[N+](=O)[O-] + Cl (hydrogen chloride)	-25.8	-25.6
CN(C)CCC[N+](=O)[O-] + 3 [H][H] (hydrogen) -> CN(C)CCCN + 2 O (water)	-102.3	-98.9
CN(C)CCC[N+](=O)[O-] + C (methane) -> CCCN(C)C + C[N+](=O)[O-] (nitromethane)	5.9	2.5
C=CCOC(=O)CN + [H][H] (hydrogen) -> CCCOC(=O)CN	-31.8	-23.0
C=CCOC(=O)CN + Br (hydrogen bromide) -> NCC(=O)OCCCBr	-18.5	-7.2
C=CCOC(=O)CN + Cl (hydrogen chloride) -> CC(Cl)COC(=O)CN	-17.8	-7.0
C=CCOC(=O)CN + ClCl (chlorine) -> C=CCOC(=O)C(N)Cl + Cl (hydrogen chloride)	-31.3	-29.9
OCC1CCCC(F)N1 -> C=C1CCCC(F)N1 + O (water)	5.3	-6.2
OCC1CCCC(F)N1 + ClCl (chlorine) -> OCC1NC(F)CCC1Cl + Cl (hydrogen chloride)	-27.3	-26.7
OCC1CCCC(F)N1 + C (methane) -> CC1CCCC(F)N1 + CO (methanol)	6.3	4.0
OCC1CCCC(F)N1 -> O=CC1CCCC(F)N1 + [H][H] (hydrogen)	18.8	9.8
CC(=O)NC=C[N+](=O)[O-] + O (water) -> CC(=O)NCC(O)[N+](=O)[O-]	-10.1	1.5
CC(=O)NC=C[N+](=O)[O-] + C=CC=C (1,3-butadiene) -> CC(=O)NC1CC=CCC1[N+](=O)[O-]	-36.2	-21.6
CC(=O)NC=C[N+](=O)[O-] + O (water) -> CC(=O)NC(O)C[N+](=O)[O-]	-8.8	2.6
CC(=O)NC=C[N+](=O)[O-] + Br (hydrogen bromide) -> CC(=O)NC(Br)C[N+](=O)[O-]	-9.9	0.6
CC(=O)CC(=O)OO + CN (methylamine) -> CN=C(C)CC(=O)OO + O (water)	-1.9	-1.0
CC(=O)CC(=O)OO + [H][H] (hydrogen) -> CC(O)CC(=O)OO	-18.3	-8.8
CC(=O)CC(=O)OO + C (methane) -> CC(=O)OO (peracetic acid) + CC(C)=O (acetone)	-1.2	-4.0
CC(=O)CC(=O)OO + [H][H] (hydrogen) -> CC(=O)CC(=O)O + O (water)	-79.2	-81.7
C#CCC(=O)CO + C (methane) -> C#CC (propyne) + CC(=O)CO	-0.2	-1.9
C#CCC(=O)CO + [H][H] (hydrogen) -> C=CCC(=O)CO	-41.1	-32.2
C#CCC(=O)CO + CN (methylamine) -> C#CCC(CO)=NC + O (water)	-1.3	-0.3
C#CCC(=O)CO + [H][H] (hydrogen) -> C#CCC(O)CO	-16.3	-7.4
CC(=O)NC1CCO1 + ClCl (chlorine) -> CC(=O)NC1CC(Cl)O1 + Cl (hydrogen chloride)	-33.4	-32.8
CC(=O)NC1CCO1 + ClCl (chlorine) -> CC(=O)NC1OCC1Cl + Cl (hydrogen chloride)	-29.6	-28.9
CC(=O)NC1CCO1 + O (water) -> CC(=O)O (acetic acid) + NC1CCO1	1.3	0.6
CC(=O)NC1CCO1 + C (methane) -> CC (ethane) + O=CNC1CCO1	9.1	9.0